**Effects of one substituent, calculated (isolated molecules, 298.15 K, ±2 kJ/mol)**

**Bond dissociation enthalpy**

substituent: molecule, product, bond dissociation enthalpy (kJ/mol)
2-oxopropyl: CC(=O)CC(C)O[N+](=O)[O-], [CH2]C(CC(C)=O)O[N+](=O)[O-] + [H], 431.6
methoxymethyl: COCC(C)O[N+](=O)[O-], [CH2]C(COC)O[N+](=O)[O-] + [H], 431.8
4-methoxyphenyl: COc1ccc(C(C)O[N+](=O)[O-])cc1, [CH2]C(O[N+](=O)[O-])c1ccc(OC)cc1 + [H], 432.2
2-thienyl: CC(O[N+](=O)[O-])c1cccs1, [CH2]C(O[N+](=O)[O-])c1cccs1 + [H], 432.8
4-chlorophenyl: CC(O[N+](=O)[O-])c1ccc(Cl)cc1, [CH2]C(O[N+](=O)[O-])c1ccc(Cl)cc1 + [H], 433.6
2-furyl: CC(O[N+](=O)[O-])c1ccco1, [CH2]C(O[N+](=O)[O-])c1ccco1 + [H], 433.7
ethynyl: C#CC(C)O[N+](=O)[O-], C#CC([CH2])O[N+](=O)[O-] + [H], 435.6
fluoro: CC(F)O[N+](=O)[O-], [CH2]C(F)O[N+](=O)[O-] + [H], 438.4

**Deprotonation enthalpy**

substituent: molecule, product, deprotonation enthalpy (kJ/mol)
carboxy: CS(=O)(=O)N1CC(C(=O)O)CC1=O, CS(=O)(=O)N1CC(C(=O)O)[CH-]C1=O, 1429.3
acetamido: CC(=O)NC1CC(=O)N(S(C)(=O)=O)C1, CC(=O)NC1[CH-]C(=O)N(S(C)(=O)=O)C1, 1437.1
acetoxy: CC(=O)OC1CC(=O)N(S(C)(=O)=O)C1, CC(=O)OC1[CH-]C(=O)N(S(C)(=O)=O)C1, 1441.6
carbamoyl: CS(=O)(=O)N1CC(C(N)=O)CC1=O, CS(=O)(=O)N1CC(C(N)=O)[CH-]C1=O, 1443.6
ethynyl: C#CC1CC(=O)N(S(C)(=O)=O)C1, C#CC1[CH-]C(=O)N(S(C)(=O)=O)C1, 1468.7
dimethylamino: CN(C)C1CC(=O)N(S(C)(=O)=O)C1, CN(C)C1[CH-]C(=O)N(S(C)(=O)=O)C1, 1471.0
isopropyl: CC(C)C1CC(=O)N(S(C)(=O)=O)C1, CC(C)C1[CH-]C(=O)N(S(C)(=O)=O)C1, 1483.7
H: CS(=O)(=O)N1CCCC1=O, CS(=O)(=O)N1CC[CH-]C1=O, 1489.8

**Proton affinity**

substituent: molecule, product, proton affinity (kJ/mol)
fluoromethyl: NCC(=O)NCCF, [NH3+]CC(=O)NCCF, 919.9
4-fluorophenyl: NCC(=O)NCc1ccc(F)cc1, [NH3+]CC(=O)NCc1ccc(F)cc1, 921.6
methoxy: COCNC(=O)CN, COCNC(=O)C[NH3+], 921.6
vinyl: C=CCNC(=O)CN, C=CCNC(=O)C[NH3+], 926.5
propargyl: C#CCCNC(=O)CN, C#CCCNC(=O)C[NH3+], 927.8
ethyl: CCCNC(=O)CN, CCCNC(=O)C[NH3+], 929.9
isopropyl: CC(C)CNC(=O)CN, CC(C)CNC(=O)C[NH3+], 930.1
oxiranyl: NCC(=O)NCC1CO1, [NH3+]CC(=O)NCC1CO1, 935.8